Distorted molecules: calculated positions (Å), relaxed positions (Å), forces (eV/Å, ±0.009) and work on the way back, half of force times distance (eV); atoms in the order of the SMILES, hydrogens last

[N-]=[N+]=N/C=C/c1ccccc1

atom x y z x0 y0 z0 Fx Fy Fz work
N1 4.669 -2.725 -0.780 4.643 -2.733 -0.802 -1.829 1.093 0.944 0.009
N2 3.841 -2.158 -0.198 3.876 -2.166 -0.189 3.479 -2.177 -1.998 0.061
N3 3.138 -1.574 0.589 3.129 -1.569 0.595 -1.266 0.842 0.971 0.011
C4 1.939 -1.073 0.052 1.940 -1.065 0.028 1.157 -1.179 -1.750 0.017
C5 1.084 -0.455 0.791 1.073 -0.390 0.792 -3.128 2.789 1.877 0.109
C6 -0.209 0.213 0.350 -0.194 0.182 0.339 1.044 -0.702 -0.667 0.022
C7 -0.885 1.108 1.191 -0.889 1.037 1.200 2.458 -2.513 -0.216 0.083
C8 -2.083 1.587 0.813 -2.093 1.616 0.817 -3.885 3.821 0.864 0.077
C9 -2.655 1.402 -0.428 -2.628 1.347 -0.436 1.319 -2.518 -2.092 0.095
C10 -1.911 0.456 -1.310 -1.950 0.491 -1.300 -3.525 3.660 1.720 0.141
C11 -0.756 -0.056 -0.943 -0.750 -0.087 -0.919 3.056 -2.127 1.085 0.055
H12 1.753 -1.228 -1.000 1.782 -1.245 -1.028 0.200 -0.116 -0.169 0.006
H13 1.330 -0.271 1.831 1.334 -0.241 1.834 0.041 -0.156 0.064 -0.002
H14 -0.438 1.231 2.157 -0.475 1.249 2.176 -0.189 0.482 0.432 0.012
H15 -2.642 2.321 1.511 -2.613 2.274 1.499 1.018 -1.365 -0.984 0.053
H16 -3.619 1.779 -0.842 -3.566 1.792 -0.735 0.948 -0.090 0.955 0.076
H17 -2.359 0.283 -2.229 -2.365 0.269 -2.274 -0.520 -0.552 -1.645 0.042
H18 -0.257 -0.808 -1.601 -0.252 -0.763 -1.599 -0.381 0.811 0.609 0.018

Sum of the work: 0.885 eV. Energy above the relaxed shape: 0.895 eV

COC[C@H]1N[C@@H]1S(C)(=O)=O

atom x y z x0 y0 z0 Fx Fy Fz work
C1 2.120 2.299 1.092 2.097 2.272 1.134 -2.351 0.060 2.349 0.076
O2 1.228 1.452 0.372 1.195 1.428 0.454 0.115 0.439 1.336 0.048
C3 1.631 0.113 0.546 1.639 0.091 0.454 -0.144 0.301 -4.170 0.188
C4 0.655 -0.697 -0.322 0.665 -0.710 -0.351 1.387 0.708 -0.977 0.016
N5 0.583 -2.104 0.056 0.530 -2.120 0.011 -0.624 -1.344 -1.486 0.061
C6 -0.549 -1.237 0.272 -0.570 -1.201 0.296 -1.166 0.185 -1.275 0.000
S7 -2.021 -1.330 -0.760 -2.006 -1.331 -0.723 0.587 -0.784 1.501 0.033
C8 -2.486 0.383 -0.914 -2.512 0.346 -0.924 0.161 -2.355 -3.793 0.060
O9 -3.036 -2.052 -0.030 -3.025 -2.022 0.008 0.265 0.772 -0.330 0.007
O10 -1.556 -1.868 -1.995 -1.560 -1.831 -1.994 0.034 0.110 -1.014 0.001
H11 2.223 1.972 2.215 2.217 1.962 2.177 -0.268 0.576 -1.969 0.035
H12 1.705 3.318 1.044 1.688 3.277 1.103 0.175 -0.468 0.142 0.012
H13 3.054 2.293 0.653 3.079 2.266 0.652 2.154 -0.090 -0.905 0.029
H14 2.622 0.052 0.056 2.641 0.020 0.015 -0.090 -0.427 0.415 -0.003
H15 1.707 -0.242 1.527 1.687 -0.311 1.472 -0.268 -0.347 1.642 -0.031
H16 0.610 -0.488 -1.441 0.590 -0.462 -1.403 0.231 -0.042 1.704 0.030
H17 0.328 -2.643 -0.806 0.299 -2.654 -0.823 0.608 0.339 0.871 -0.018
H18 -0.805 -1.043 1.245 -0.786 -1.004 1.337 -0.496 0.478 2.279 0.109
H19 -3.411 0.349 -1.483 -3.420 0.318 -1.522 -0.074 0.118 -0.053 0.000
H20 -1.732 0.923 -1.445 -1.728 0.900 -1.430 0.463 0.182 -0.304 -0.003
H21 -2.642 0.755 -0.011 -2.720 0.766 0.058 -0.696 1.590 4.035 0.175

Sum of the work: 0.825 eV. Energy above the relaxed shape: 0.808 eV

NC/C=C/C=N/c1ccco1

atom x y z x0 y0 z0 Fx Fy Fz work
N1 -1.889 3.842 0.392 -1.963 3.826 0.370 -4.333 -1.282 -4.145 0.216
C2 -2.763 2.595 0.277 -2.772 2.624 0.288 2.426 1.023 0.072 0.004
C3 -1.982 1.264 0.145 -2.056 1.310 0.161 -8.265 2.093 0.247 0.356
C4 -0.742 1.214 0.053 -0.727 1.146 0.118 6.688 -5.075 0.427 0.237
C5 -0.096 -0.237 0.025 -0.117 -0.160 -0.007 1.775 3.764 -1.076 0.143
N6 1.239 -0.320 -0.101 1.162 -0.281 -0.048 -4.305 0.923 0.456 0.196
C7 1.680 -1.565 -0.257 1.717 -1.527 -0.170 5.555 0.229 1.065 0.153
C8 3.082 -1.939 -0.224 3.032 -1.882 -0.229 -3.250 2.015 -0.821 0.141
C9 3.002 -3.325 -0.392 3.061 -3.304 -0.355 3.523 -0.894 0.687 0.107
C10 1.721 -3.703 -0.367 1.767 -3.708 -0.362 0.131 -1.038 -0.115 0.005
O11 0.930 -2.629 -0.235 0.927 -2.643 -0.251 -2.236 -1.304 -0.657 0.018
H12 -1.403 3.946 -0.492 -1.379 3.917 -0.451 0.380 0.112 0.643 0.016
H13 -1.361 3.795 1.160 -1.342 3.782 1.167 2.829 -0.178 3.149 0.039
H14 -3.391 2.582 1.135 -3.414 2.584 1.171 -0.443 -0.208 0.891 0.021
H15 -3.433 2.734 -0.550 -3.454 2.728 -0.560 -0.171 0.019 -0.615 0.005
H16 -2.739 0.452 0.095 -2.690 0.430 0.101 1.206 -0.008 -0.014 0.030
H17 -0.057 2.007 0.205 -0.051 1.989 0.175 0.400 0.696 -0.218 -0.002
H18 -0.780 -1.069 -0.089 -0.781 -1.025 -0.065 0.059 -0.172 0.219 -0.001
H19 3.854 -1.154 -0.214 3.858 -1.196 -0.187 -0.281 -1.008 0.004 0.021
H20 3.904 -3.971 -0.354 3.925 -3.940 -0.430 -1.095 0.263 -0.351 0.006
H21 1.325 -4.687 -0.495 1.296 -4.670 -0.438 -0.592 0.023 0.153 0.013

Sum of the work: 1.724 eV. Energy above the relaxed shape: 1.750 eV